**Electron affinities of radicals (computed, gas phase, 298.15 K, from a machine-learned potential, ±0.017 eV)**

radical: anion; electron affinity (eV)
- C[CH]C=[O+][O-]: C[CH-]C=[O+][O-]; 1.648